Electron affinities of radicals, calculated (gas phase, 298.15 K, from a machine-learned potential, ±0.6 kcal/mol)

radical: anion, electron affinity (kcal/mol)
- O=C1C[C](c2ccco2)C(=O)O1: O=C1C[C-](c2ccco2)C(=O)O1, 56.1
- O=C1C[C](c2cccs2)C(=O)O1: O=C1C[C-](c2cccs2)C(=O)O1, 58.5
- O=C1C[C](c2ccccc2)C(=O)O1: O=C1C[C-](c2ccccc2)C(=O)O1, 61.4
- O=C1[CH]C(c2ccco2)C(=O)O1: O=C1[CH-]C(c2ccco2)C(=O)O1, 63.2
- O=C1[CH]C(c2ccccc2)C(=O)O1: O=C1[CH-]C(c2ccccc2)C(=O)O1, 63.4
- O=C1[CH]C(c2cccs2)C(=O)O1: O=C1[CH-]C(c2cccs2)C(=O)O1, 65.4
- O=C1[CH]C(c2ccncc2)C(=O)O1: O=C1[CH-]C(c2ccncc2)C(=O)O1, 68.6
- O=C1C[C](c2ccncc2)C(=O)O1: O=C1C[C-](c2ccncc2)C(=O)O1, 71.2